# Isomers, calculated (isolated molecules, 298.15 K)

## C11H11FO3 (±1 kJ/mol)

isomer	enthalpy above the lowest of these (kJ/mol)
O=C(O)C[C@H](O)/C=C/c1ccc(F)cc1	0.0
O=C(O)C[C@H](O)/C=C\c1ccc(F)cc1	6.2

## C8H8F4 (±2 kJ/mol)

isomer	enthalpy above the lowest of these (kJ/mol)
FC[C@@H]1C=C[C@H](C(F)(F)F)C=C1	0.0
FC(F)/C=C/C=C/C=C/C(F)F	85.8

## C14H13NO2 (±1.1 kJ/mol)

isomer	enthalpy above the lowest of these (kJ/mol)
C=CO[C@H](/C=C\C(C)=O)c1ccc(C#N)cc1	0.0
C=CO[C@H](/C=C/C(C)=O)c1ccc(C#N)cc1	0.9

## C4H11BN2O3 (±1.9 kJ/mol)

isomer	enthalpy above the lowest of these (kJ/mol)
CC(C)NC(=O)NB(O)O	0.0
N=C(CB(O)O)OCCN	217.8
N=C(CCN)OCB(O)O	242.3

## C7H10F3NO (±0.9 kJ/mol)

isomer	enthalpy above the lowest of these (kJ/mol)
FC(F)(F)O[C@H]1CNC[C@H]2C[C@H]21	0.0
FC(F)(F)O[C@H]1CNC[C@@H]2C[C@@H]21	1.4
FC(F)(F)O[C@H]1CNC[C@H]2C[C@@H]21	128.1

## C7H9ClO (±1.7 kJ/mol)

isomer	enthalpy above the lowest of these (kJ/mol)
O=C=C(CCl)C1CCC1	0.0
C#CCC/C(O)=C/CCl	46.6

## C4H10N2O2S (±0.8 kJ/mol)

isomer	enthalpy above the lowest of these (kJ/mol)
CNC(=O)[C@H](N)[S@](C)=O	0.0
CNC(=O)[C@H](N)[S@@](C)=O	5.8

## C8H15NO3S (±1 kJ/mol)

isomer	enthalpy above the lowest of these (kJ/mol)
CC(=O)N[C@H]1CCC[C@@H]1S(C)(=O)=O	0.0
CC(=O)N[C@H]1CCC[C@H]1S(C)(=O)=O	6.2